# Conformers (computed, gas phase, atoms numbered as in the SMILES, hydrogens last, machine-learned potential, ±0.1 kcal/mol)

## CP(C)[C@@H](C=O)COC(F)(F)F

conformer,shape,relative energy (kcal/mol)
1,C1-P2-C4-C5 65°; P2-C4-C5-O6 -86°; P2-C4-C7-O8 176°; C4-C7-O8-C9 175°; C7-O8-C9-F10 179°,0.00
2,C1-P2-C4-C5 68°; P2-C4-C5-O6 -85°; P2-C4-C7-O8 -60°; C4-C7-O8-C9 177°; C7-O8-C9-F10 -60°,0.43
3,C1-P2-C4-C5 -37°; P2-C4-C5-O6 -86°; P2-C4-C7-O8 180°; C4-C7-O8-C9 -100°; C7-O8-C9-F10 175°,0.82
4,C1-P2-C4-C5 172°; P2-C4-C5-O6 103°; P2-C4-C7-O8 165°; C4-C7-O8-C9 -100°; C7-O8-C9-F10 55°,1.16
5,C1-P2-C4-C5 -175°; P2-C4-C5-O6 115°; P2-C4-C7-O8 80°; C4-C7-O8-C9 -172°; C7-O8-C9-F10 -178°,1.28

## CC(C)[C@@H]1[C@@H]2C[C@@H](O)S[C@@H]2N([Si](C)(C)C)[C@H]1N(C)C

conformer,shape,relative energy (kcal/mol)
1,C1-C2-C4-C5 -56°; C6-C7-O8-H32 158°; C10-N11-Si12-C13 -107°; N11-C16-N17-C18 -151°,0.00
2,C1-C2-C4-C5 -166°; C6-C7-O8-H32 164°; C10-N11-Si12-C13 -52°; N11-C16-N17-C18 -165°,0.11
3,C1-C2-C4-C5 -88°; C6-C7-O8-H32 166°; C10-N11-Si12-C13 -160°; N11-C16-N17-C18 -165°,2.12

## CC(C)[C@@H]1[C@@H]2C[C@H](O)S[C@@H]2N([Si](C)(C)C)[C@@H]1N(C)C

conformer,shape,relative energy (kcal/mol)
1,C1-C2-C4-C5 -167°; C6-C7-O8-H32 -61°; C10-N11-Si12-C13 74°; N11-C16-N17-C18 148°,0.00
2,C1-C2-C4-C5 -167°; C6-C7-O8-H32 173°; C10-N11-Si12-C13 -46°; N11-C16-N17-C18 145°,1.53
3,C1-C2-C4-C5 -164°; C6-C7-O8-H32 -67°; C10-N11-Si12-C13 23°; N11-C16-N17-C18 -59°,2.55
4,C1-C2-C4-C5 -167°; C6-C7-O8-H32 174°; C10-N11-Si12-C13 79°; N11-C16-N17-C18 -51°,5.54
5,C1-C2-C4-C5 71°; C6-C7-O8-H32 173°; C10-N11-Si12-C13 72°; N11-C16-N17-C18 134°,6.23

## CC(C)[C@@H]1[C@H]2C[C@@H](O)S[C@@H]2N([Si](C)(C)C)[C@@H]1N(C)C

conformer,shape,relative energy (kcal/mol)
1,C1-C2-C4-C5 -45°; C6-C7-O8-H32 172°; C10-N11-Si12-C13 27°; N11-C16-N17-C18 155°,0.00
2,C1-C2-C4-C5 -166°; C6-C7-O8-H32 173°; C10-N11-Si12-C13 -175°; N11-C16-N17-C18 -60°,1.12
3,C1-C2-C4-C5 -166°; C6-C7-O8-H32 73°; C10-N11-Si12-C13 65°; N11-C16-N17-C18 -60°,1.30
4,C1-C2-C4-C5 -47°; C6-C7-O8-H32 173°; C10-N11-Si12-C13 67°; N11-C16-N17-C18 131°,1.74
5,C1-C2-C4-C5 44°; C6-C7-O8-H32 173°; C10-N11-Si12-C13 -52°; N11-C16-N17-C18 105°,3.33

## O=C(O)c1cnc(Cc2ccccc2)nc1

conformer,shape,relative energy (kcal/mol)
1,O1-C2-O3-H17 0°; O1-C2-C4-C5 0°; N6-C7-C8-C9 89°; C7-C8-C9-C10 89°,0.00
2,O1-C2-O3-H17 0°; O1-C2-C4-C5 179°; N6-C7-C8-C9 92°; C7-C8-C9-C10 -95°,0.02
3,O1-C2-O3-H17 0°; O1-C2-C4-C5 180°; N6-C7-C8-C9 87°; C7-C8-C9-C10 -78°,0.06
4,O1-C2-O3-H17 174°; O1-C2-C4-C5 -16°; N6-C7-C8-C9 86°; C7-C8-C9-C10 -90°,6.79

## N#Cc1ccc(-c2cc(CO)on2)cc1

conformer,shape,relative energy (kcal/mol)
1,C5-C6-C7-C8 -2°; C8-C9-C10-O11 111°; C9-C10-O11-H21 62°,0.00
2,C5-C6-C7-C8 -177°; C8-C9-C10-O11 -13°; C9-C10-O11-H21 -68°,0.10
3,C5-C6-C7-C8 0°; C8-C9-C10-O11 0°; C9-C10-O11-H21 180°,0.33